## Conformers of C/C=C(/C)O, calculated (isolated molecules, atoms numbered as in the SMILES, hydrogens last, machine-learned potential, ±0.4 kJ/mol)

{"conformer": "1", "shape": "C2-C3-O5-H13 -1°", "energy_above_the_lowest_kj_per_mol": 0.0}
{"conformer": "2", "shape": "C2-C3-O5-H13 -179°", "energy_above_the_lowest_kj_per_mol": 3.5}